**Effects of one substituent (computed, isolated molecules, 298.15 K, ±0.5 kcal/mol)**

**Bond dissociation enthalpy**

substituent,molecule,product,bond dissociation enthalpy (kcal/mol)
nitro,COc1ccc([N+](=O)[O-])[nH]1,COc1[c]cc([N+](=O)[O-])[nH]1 + [H],120.5
acetamido,COc1ccc(NC(C)=O)[nH]1,COc1[c]cc(NC(C)=O)[nH]1 + [H],120.3
methylsulfonyl,COc1ccc(S(C)(=O)=O)[nH]1,COc1[c]cc(S(C)(=O)=O)[nH]1 + [H],120.3
dimethylamino,COc1ccc(N(C)C)[nH]1,COc1[c]cc(N(C)C)[nH]1 + [H],119.3
amino,COc1ccc(N)[nH]1,COc1[c]cc(N)[nH]1 + [H],119.7
methylthio,COc1ccc(SC)[nH]1,COc1[c]cc(SC)[nH]1 + [H],119.8
carbamoyl,COc1ccc(C(N)=O)[nH]1,COc1[c]cc(C(N)=O)[nH]1 + [H],120.0
chloro,COc1ccc(Cl)[nH]1,COc1[c]cc(Cl)[nH]1 + [H],120.3
phenyl,COc1ccc(-c2ccccc2)[nH]1,COc1[c]cc(-c2ccccc2)[nH]1 + [H],120.2
carboxy,COc1ccc(C(=O)O)[nH]1,COc1[c]cc(C(=O)O)[nH]1 + [H],120.2
hydroxymethyl,COc1ccc(CO)[nH]1,COc1[c]cc(CO)[nH]1 + [H],120.1
cyano,COc1ccc(C#N)[nH]1,COc1[c]cc(C#N)[nH]1 + [H],120.7
ethynyl,C#Cc1ccc(OC)[nH]1,C#Cc1c[c]c(OC)[nH]1 + [H],120.3
hydroxy,COc1ccc(O)[nH]1,COc1[c]cc(O)[nH]1 + [H],120.0
H,COc1ccc[nH]1,COc1[c]cc[nH]1 + [H],120.1
formyl,COc1ccc(C=O)[nH]1,COc1[c]cc(C=O)[nH]1 + [H],120.0
cyclopropyl,COc1ccc(C2CC2)[nH]1,COc1[c]cc(C2CC2)[nH]1 + [H],119.9
isopropyl,COc1ccc(C(C)C)[nH]1,COc1[c]cc(C(C)C)[nH]1 + [H],120.0
tert-butyl,COc1ccc(C(C)(C)C)[nH]1,COc1[c]cc(C(C)(C)C)[nH]1 + [H],120.0
trifluoromethyl,COc1ccc(C(F)(F)F)[nH]1,COc1[c]cc(C(F)(F)F)[nH]1 + [H],120.0
aminomethyl,COc1ccc(CN)[nH]1,COc1[c]cc(CN)[nH]1 + [H],120.0
benzyl,COc1ccc(Cc2ccccc2)[nH]1,COc1[c]cc(Cc2ccccc2)[nH]1 + [H],120.1
methoxy,COc1ccc(OC)[nH]1,COc1[c]cc(OC)[nH]1 + [H],120.1
ethyl,CCc1ccc(OC)[nH]1,CCc1c[c]c(OC)[nH]1 + [H],120.0
methoxycarbonyl,COC(=O)c1ccc(OC)[nH]1,COC(=O)c1c[c]c(OC)[nH]1 + [H],120.1
vinyl,C=Cc1ccc(OC)[nH]1,C=Cc1c[c]c(OC)[nH]1 + [H],120.2
bromo,COc1ccc(Br)[nH]1,COc1[c]cc(Br)[nH]1 + [H],120.2
acetyl,COc1ccc(C(C)=O)[nH]1,COc1[c]cc(C(C)=O)[nH]1 + [H],119.9
methyl,COc1ccc(C)[nH]1,COc1[c]cc(C)[nH]1 + [H],120.1
fluoro,COc1ccc(F)[nH]1,COc1[c]cc(F)[nH]1 + [H],120.4
acetoxy,COc1ccc(OC(C)=O)[nH]1,COc1[c]cc(OC(C)=O)[nH]1 + [H],120.3

substituent,molecule,product,bond dissociation enthalpy (kcal/mol)
4-aminophenyl,Nc1ccc(BCCF)cc1,[BH]c1ccc(N)cc1 + [CH2]CF,104.0
fluoro,FBCCF,[BH]F + [CH2]CF,104.6
aminomethyl,NCBCCF,[BH]CN + [CH2]CF,103.8
H,BCCF,[BH2] + [CH2]CF,104.5
4-methoxyphenyl,COc1ccc(BCCF)cc1,[BH]c1ccc(OC)cc1 + [CH2]CF,104.3
acetamido,CC(=O)NBCCF,[BH]NC(C)=O + [CH2]CF,104.7

**Proton affinity**

substituent,molecule,product,proton affinity (kcal/mol)
bromo,O=C(O)c1cnc(Br)nc1,O=C(O)c1cnc(Br)[nH+]c1,205.4
ethynyl,C#Cc1ncc(C(=O)O)cn1,C#Cc1ncc(C(=O)O)c[nH+]1,210.4
methoxy,COc1ncc(C(=O)O)cn1,COc1ncc(C(=O)O)c[nH+]1,215.3
aminomethyl,NCc1ncc(C(=O)O)cn1,NCc1ncc(C(=O)O)c[nH+]1,222.6
chloro,O=C(O)c1cnc(Cl)nc1,O=C(O)c1cnc(Cl)[nH+]c1,204.2
phenyl,O=C(O)c1cnc(-c2ccccc2)nc1,O=C(O)c1cnc(-c2ccccc2)[nH+]c1,216.4
formyl,O=Cc1ncc(C(=O)O)cn1,O=Cc1ncc(C(=O)O)c[nH+]1,209.4
hydroxymethyl,O=C(O)c1cnc(CO)nc1,O=C(O)c1cnc(CO)[nH+]c1,216.4
nitro,O=C(O)c1cnc([N+](=O)[O-])nc1,O=C(O)c1cnc([N+](=O)[O-])[nH+]c1,197.9
ethyl,CCc1ncc(C(=O)O)cn1,CCc1ncc(C(=O)O)c[nH+]1,214.8
isopropyl,CC(C)c1ncc(C(=O)O)cn1,CC(C)c1ncc(C(=O)O)c[nH+]1,216.1
amino,Nc1ncc(C(=O)O)cn1,Nc1ncc(C(=O)O)c[nH+]1,213.6
carboxy,O=C(O)c1cnc(C(=O)O)nc1,O=C(O)c1cnc(C(=O)O)[nH+]c1,209.2
methylsulfonyl,CS(=O)(=O)c1ncc(C(=O)O)cn1,CS(=O)(=O)c1ncc(C(=O)O)c[nH+]1,206.8
benzyl,O=C(O)c1cnc(Cc2ccccc2)nc1,O=C(O)c1cnc(Cc2ccccc2)[nH+]c1,220.1
cyclopropyl,O=C(O)c1cnc(C2CC2)nc1,O=C(O)c1cnc(C2CC2)[nH+]c1,217.0
methoxycarbonyl,COC(=O)c1ncc(C(=O)O)cn1,COC(=O)c1ncc(C(=O)O)c[nH+]1,215.1
cyano,N#Cc1ncc(C(=O)O)cn1,N#Cc1ncc(C(=O)O)c[nH+]1,196.0
acetyl,CC(=O)c1ncc(C(=O)O)cn1,CC(=O)c1ncc(C(=O)O)c[nH+]1,215.1
mercapto,O=C(O)c1cnc(S)nc1,O=C(O)c1cnc(S)[nH+]c1,209.2
vinyl,C=Cc1ncc(C(=O)O)cn1,C=Cc1ncc(C(=O)O)c[nH+]1,214.3
trifluoromethyl,O=C(O)c1cnc(C(F)(F)F)nc1,O=C(O)c1cnc(C(F)(F)F)[nH+]c1,200.5
methyl,Cc1ncc(C(=O)O)cn1,Cc1ncc(C(=O)O)c[nH+]1,213.4
methylthio,CSc1ncc(C(=O)O)cn1,CSc1ncc(C(=O)O)c[nH+]1,214.5
dimethylamino,CN(C)c1ncc(C(=O)O)cn1,CN(C)c1ncc(C(=O)O)c[nH+]1,221.2
H,O=C(O)c1cncnc1,O=C(O)c1cnc[nH+]c1,208.1
tert-butyl,CC(C)(C)c1ncc(C(=O)O)cn1,CC(C)(C)c1ncc(C(=O)O)c[nH+]1,218.3
fluoro,O=C(O)c1cnc(F)nc1,O=C(O)c1cnc(F)[nH+]c1,199.2
hydroxy,O=C(O)c1cnc(O)nc1,O=C(O)c1cnc(O)[nH+]c1,210.1
carbamoyl,NC(=O)c1ncc(C(=O)O)cn1,NC(=O)c1ncc(C(=O)O)c[nH+]1,216.5
acetoxy,CC(=O)Oc1ncc(C(=O)O)cn1,CC(=O)Oc1ncc(C(=O)O)c[nH+]1,214.4